Conformers (calculated, gas phase, atoms numbered as in the SMILES, hydrogens last, machine-learned potential, ±0.004 eV)

Nc1ccc(CC(=O)O)cc1

conformer  shape                                                                     ΔE (eV)
1          H12-N1-C2-C3 156°; C4-C5-C6-C7 97°; C5-C6-C7-O8 96°; C6-C7-O9-H18 176°    0.000
2          H12-N1-C2-C3 -27°; C4-C5-C6-C7 89°; C5-C6-C7-O8 -1°; C6-C7-O9-H18 180°    0.018
3          H12-N1-C2-C3 -157°; C4-C5-C6-C7 87°; C5-C6-C7-O8 -168°; C6-C7-O9-H18 -3°  0.105
4          H12-N1-C2-C3 27°; C4-C5-C6-C7 -71°; C5-C6-C7-O8 5°; C6-C7-O9-H18 1°       0.230
5          H12-N1-C2-C3 -156°; C4-C5-C6-C7 89°; C5-C6-C7-O8 0°; C6-C7-O9-H18 0°      0.232

O=C(O)Cc1ccc(OC(F)(F)F)cc1

conformer  shape                                                                                       ΔE (eV)
1          O1-C2-O3-H16 -1°; O1-C2-C4-C5 91°; C2-C4-C5-C6 105°; C7-C8-O9-C10 175°; C8-O9-C10-F11 -59°  0.000
2          O1-C2-O3-H16 2°; O1-C2-C4-C5 -93°; C2-C4-C5-C6 72°; C7-C8-O9-C10 -4°; C8-O9-C10-F11 63°     0.000
3          O1-C2-O3-H16 1°; O1-C2-C4-C5 -93°; C2-C4-C5-C6 66°; C7-C8-O9-C10 168°; C8-O9-C10-F11 67°    0.000
4          O1-C2-O3-H16 2°; O1-C2-C4-C5 -98°; C2-C4-C5-C6 87°; C7-C8-O9-C10 -145°; C8-O9-C10-F11 47°   0.008
5          O1-C2-O3-H16 1°; O1-C2-C4-C5 18°; C2-C4-C5-C6 114°; C7-C8-O9-C10 -176°; C8-O9-C10-F11 -63°  0.009

O=C(O)c1ccc(-c2cccs2)cc1

conformer  shape                                                  ΔE (eV)
1          O1-C2-O3-H15 0°; O1-C2-C4-C5 0°; C6-C7-C8-C9 1°        0.000
2          O1-C2-O3-H15 -173°; O1-C2-C4-C5 18°; C6-C7-C8-C9 -25°  0.255